# Computed reaction energies (gas phase, 298.15 K, from a machine-learned potential, ±0.6 kcal/mol)

| reaction | type | heat of reaction (kcal/mol) | ΔG (kcal/mol) |
| --- | --- | --- | --- |
| FC(F)(F)c1ccc(Cc2ccccc2)nn1 + ClCl (chlorine) -> FC(F)(F)c1ccc(Cc2ccc(Cl)cc2)nn1 + Cl (hydrogen chloride) | chlorination of the aromatic ring | -29.1 | -28.4 |
| COC(=O)CC(N)CS + O (water) -> CO (methanol) + NC(CS)CC(=O)O | hydrolysis of the C(=O)-O bond | 5.0 | 3.7 |
| O=C(CC1CCC1)NO + [H][H] (hydrogen) -> CCCCCC(=O)NO | opening of the four-membered ring with hydrogen | -34.2 | -27.0 |